## Conformers (calculated, isolated molecules, atoms numbered as in the SMILES, hydrogens last, ±0.1 kcal/mol)

### Cc1ccc(/C=C\O)cc1

conformer: shape | relative energy (kcal/mol)
1: C4-C5-C6-C7 -42°; C6-C7-O8-H18 -5° | 0.00
2: C4-C5-C6-C7 -1°; C6-C7-O8-H18 -179° | 1.02

### CP(C)c1ccc(CO)[nH]1

1: C1-P2-C4-C5 -50°; C6-C7-C8-O9 125°; C7-C8-O9-H21 -55° | 0.00
2: C1-P2-C4-C5 50°; C6-C7-C8-O9 -143°; C7-C8-O9-H21 -169° | 1.23
3: C1-P2-C4-C5 38°; C6-C7-C8-O9 -145°; C7-C8-O9-H21 -170° | 1.26
4: C1-P2-C4-C5 -51°; C6-C7-C8-O9 -57°; C7-C8-O9-H21 -40° | 1.93

### S\C=C/C=C\C=C/[C@H]1CO1

1: H11-S1-C2-C3 169°; C2-C3-C4-C5 176°; C4-C5-C6-C7 179°; C6-C7-C8-C9 -71° | 0.00
2: H11-S1-C2-C3 -172°; C2-C3-C4-C5 -172°; C4-C5-C6-C7 50°; C6-C7-C8-C9 161° | 0.34
3: H11-S1-C2-C3 -5°; C2-C3-C4-C5 179°; C4-C5-C6-C7 179°; C6-C7-C8-C9 -75° | 0.50

### CS[C@H]1CC1=O

1: C1-S2-C3-C4 -135° | 0.00
2: C1-S2-C3-C4 73° | 0.37

### COOCC(=O)CCN

1: C1-O2-O3-C4 112°; O2-O3-C4-C5 67°; O3-C4-C5-O6 -160°; C4-C5-C7-C8 173°; C5-C7-C8-N9 -65° | 0.00
2: C1-O2-O3-C4 136°; O2-O3-C4-C5 -72°; O3-C4-C5-O6 -8°; C4-C5-C7-C8 179°; C5-C7-C8-N9 67° | 1.03
3: C1-O2-O3-C4 -110°; O2-O3-C4-C5 -67°; O3-C4-C5-O6 161°; C4-C5-C7-C8 -177°; C5-C7-C8-N9 177° | 1.68
4: C1-O2-O3-C4 111°; O2-O3-C4-C5 68°; O3-C4-C5-O6 -162°; C4-C5-C7-C8 173°; C5-C7-C8-N9 176° | 1.88
5: C1-O2-O3-C4 110°; O2-O3-C4-C5 67°; O3-C4-C5-O6 -161°; C4-C5-C7-C8 175°; C5-C7-C8-N9 180° | 2.09

### O=C(O)[C@H]1CC[C@](CC(=O)[C@H]2CCCCS2)(B(O)O)OC1

1: O1-C2-O3-H22 0°; O1-C2-C4-C5 131°; C6-C7-C8-C9 -177°; C7-C8-C9-O10 32°; C8-C9-C11-C12 -52°; hydrogen bond O18-H···O20 2.15 Å | 0.00
2: O1-C2-O3-H22 -1°; O1-C2-C4-C5 -6°; C6-C7-C8-C9 -74°; C7-C8-C9-O10 -16°; C8-C9-C11-C12 162° | 0.38
3: O1-C2-O3-H22 0°; O1-C2-C4-C5 -123°; C6-C7-C8-C9 -80°; C7-C8-C9-O10 9°; C8-C9-C11-C12 -47° | 1.21
4: O1-C2-O3-H22 0°; O1-C2-C4-C5 101°; C6-C7-C8-C9 -73°; C7-C8-C9-O10 -12°; C8-C9-C11-C12 163° | 3.34
5: O1-C2-O3-H22 0°; O1-C2-C4-C5 -156°; C6-C7-C8-C9 179°; C7-C8-C9-O10 51°; C8-C9-C11-C12 -67° | 5.38